Distorted molecules, calculated positions (Å) and forces (kcal/mol/Å, ±0.2). Atoms in the order of the SMILES, hydrogens last

FCBCCCl

Energy above the relaxed shape: 9.0 kcal/mol

Positions:
F1 2.025 1.421 -0.683
C2 1.106 0.776 -1.574
B3 -0.059 0.109 -0.749
C4 -0.131 0.090 0.753
C5 -1.034 -0.864 1.393
Cl6 -0.468 -2.549 1.082
H7 1.673 0.080 -2.163
H8 0.733 1.577 -2.315
H9 -0.882 -0.421 -1.456
H10 -0.601 1.166 1.042
H11 0.874 0.190 1.183
H12 -1.138 -0.780 2.491
H13 -2.068 -0.864 1.002

Forces:
F1 -7.9 -5.7 -15.9
C2 -9.7 45.3 11.3
B3 -0.1 -6.4 -52.0
C4 -3.4 81.3 31.3
C5 -34.2 -35.0 26.4
Cl6 1.4 -0.9 1.7
H7 5.6 -11.9 -5.9
H8 9.9 -25.5 26.4
H9 0.0 2.4 7.2
H10 22.1 -42.1 -19.2
H11 -6.7 -8.6 3.9
H12 8.4 0.9 -13.8
H13 14.5 6.1 -1.4

CC(=O)CC(=O)CBr

Energy above the relaxed shape: 5.2 kcal/mol

Positions:
C1 0.445 1.926 1.438
C2 0.019 0.569 0.890
O3 -0.176 -0.331 1.681
C4 -0.078 0.392 -0.571
C5 -0.843 -0.816 -1.002
O6 -2.007 -0.839 -1.373
C7 -0.122 -2.141 -0.800
Br8 1.410 -2.198 -2.006
H9 0.585 1.900 2.492
H10 -0.358 2.663 1.193
H11 1.350 2.239 0.921
H12 -0.634 1.304 -1.004
H13 0.908 0.447 -1.041
H14 -0.764 -2.959 -1.074
H15 0.262 -2.263 0.219

Forces:
C1 -21.8 8.2 -39.4
C2 13.8 4.5 49.4
O3 -5.7 -6.5 -8.0
C4 -30.6 56.0 -49.3
C5 -18.3 -35.8 10.7
O6 27.8 14.3 4.7
C7 5.0 3.3 0.5
Br8 0.5 -1.2 0.8
H9 2.8 -5.4 15.4
H10 14.5 -9.4 3.3
H11 1.1 4.1 1.4
H12 16.9 -27.5 15.4
H13 0.7 -5.4 4.7
H14 -4.2 -4.1 -2.2
H15 -2.6 4.8 -7.4

C=C(C)C(=C)C1CC1

Energy above the relaxed shape: 9.6 kcal/mol

Positions:
C1 -1.844 0.792 -0.557
C2 -0.570 1.187 -0.356
C3 -0.088 2.512 -0.696
C4 0.383 0.248 0.293
C5 1.659 0.570 0.462
C6 -0.134 -1.130 0.750
C7 -0.244 -2.211 -0.252
C8 0.758 -2.291 0.782
H9 -2.545 1.519 -1.006
H10 -2.188 -0.184 -0.315
H11 0.260 3.081 0.193
H12 0.676 2.459 -1.398
H13 -0.896 3.124 -1.115
H14 2.057 1.476 0.131
H15 2.346 -0.129 0.935
H16 -0.931 -1.019 1.510
H17 0.069 -2.026 -1.294
H18 -1.153 -2.861 -0.263
H19 0.597 -3.015 1.647
H20 1.795 -2.213 0.491

Forces:
C1 2.3 35.5 -13.2
C2 -16.0 -47.8 22.7
C3 -29.3 47.6 26.6
C4 -20.4 -23.9 -0.7
C5 8.6 -29.0 13.8
C6 -10.9 66.8 2.7
C7 -54.6 -24.8 -59.1
C8 28.5 -49.8 64.0
H9 7.6 -14.8 6.6
H10 -4.7 -11.4 2.9
H11 0.7 -11.4 -11.1
H12 35.3 1.5 -27.9
H13 3.0 -4.7 -1.2
H14 11.9 28.8 -9.1
H15 -3.3 4.3 -1.7
H16 13.5 -9.9 -11.9
H17 0.3 4.0 17.9
H18 21.5 11.9 8.2
H19 6.1 22.6 -31.1
H20 -0.1 4.5 1.4

C=C(C)[C@H](O)CC(=O)CO

Energy above the relaxed shape: 198.4 kcal/mol

Positions:
C1 2.535 -0.208 -1.772
C2 1.043 -0.312 -1.852
C3 0.137 0.019 -2.837
C4 0.260 -0.749 -0.243
O5 -0.551 -1.732 -0.520
C6 -0.158 0.276 0.422
C7 -0.712 0.128 1.671
O8 -0.885 -1.037 1.959
C9 -1.418 1.347 2.512
O10 -1.852 0.840 3.766
H11 2.939 0.070 -2.724
H12 3.038 -0.516 -0.819
H13 0.537 0.156 -3.710
H14 -0.364 -0.964 -2.907
H15 -0.533 0.914 -2.509
H16 1.172 -1.100 0.271
H17 -0.953 -1.857 0.216
H18 -0.984 0.852 -0.244
H19 0.532 1.128 0.598
H20 -0.351 1.915 2.860
H21 -1.946 1.721 2.040
H22 -1.692 -0.057 3.649

Forces:
C1 -147.6 -20.2 8.2
C2 162.5 -2.5 173.3
C3 -111.5 -4.1 62.7
C4 228.5 -110.9 -171.2
O5 24.5 -24.1 -180.1
C6 -79.3 300.7 -5.9
C7 -97.8 -13.2 60.2
O8 -12.6 -16.1 64.5
C9 492.2 -283.4 349.9
O10 -21.8 56.2 -25.0
H11 22.6 1.8 0.7
H12 -6.9 9.4 -33.0
H13 52.9 30.2 -115.7
H14 -26.1 17.0 -6.4
H15 17.5 -40.5 -17.3
H16 3.1 -9.3 -2.7
H17 -108.6 -51.5 170.1
H18 26.5 -18.7 32.7
H19 11.4 -11.5 -21.0
H20 -69.8 -9.1 -36.2
H21 -363.1 268.5 -313.3
H22 3.5 -68.7 5.8

CN(C)c1ncccc1[C@H]1CO1

Energy above the relaxed shape: 23.4 kcal/mol

Positions:
C1 -0.971 -1.818 1.988
N2 -0.104 -1.201 0.998
C3 1.276 -1.152 1.476
C4 -0.597 -0.028 0.420
N5 -1.673 0.524 0.979
C6 -2.179 1.635 0.433
C7 -1.638 2.256 -0.676
C8 -0.541 1.653 -1.284
C9 -0.002 0.491 -0.758
C10 1.073 -0.262 -1.450
C11 1.880 0.292 -2.535
O12 2.443 0.144 -1.233
H13 -2.276 -1.960 1.472
H14 -0.563 -2.802 2.218
H15 -1.031 -1.233 2.910
H16 1.650 -2.168 1.586
H17 1.329 -0.654 2.451
H18 1.917 -0.620 0.784
H19 -3.056 2.039 0.921
H20 -2.076 3.160 -1.074
H21 -0.130 2.071 -2.192
H22 0.949 -1.339 -1.417
H23 1.737 1.317 -2.851
H24 2.280 -0.377 -3.286

Forces:
C1 -77.4 -9.5 -34.6
N2 -8.1 -1.1 -1.0
C3 -1.2 -1.4 1.9
C4 -0.9 1.4 0.1
N5 0.7 1.5 -0.2
C6 0.4 -0.8 0.3
C7 0.3 0.8 -1.0
C8 -0.4 -0.2 0.8
C9 -0.3 -0.4 0.0
C10 0.3 0.4 -0.2
C11 -0.2 0.2 0.1
O12 0.1 -0.1 0.1
H13 98.4 10.0 39.4
H14 -5.0 -0.8 -2.6
H15 -7.5 0.6 -2.7
H16 0.4 -0.5 0.1
H17 0.4 0.3 0.2
H18 -0.2 0.2 -0.4
H19 -0.2 0.2 0.0
H20 0.2 -0.5 0.2
H21 0.0 0.2 -0.5
H22 0.0 -0.2 0.0
H23 0.0 -0.3 0.1
H24 -0.1 0.0 0.0

C#C/C(=C/C=C)C(=O)c1ccc(C(F)(F)F)cc1

Energy above the relaxed shape: 67.3 kcal/mol

Positions:
C1 3.315 -0.924 -0.037
C2 2.202 -1.349 -0.240
C3 0.883 -1.854 -0.439
C4 0.652 -2.823 -1.356
C5 -0.625 -3.423 -1.678
C6 -0.729 -4.366 -2.626
C7 -0.216 -1.299 0.422
O8 -1.043 -2.034 0.923
C9 -0.287 0.178 0.637
C10 -1.038 0.645 1.718
C11 -1.176 2.005 1.936
C12 -0.573 2.903 1.058
C13 -0.687 4.377 1.318
F14 -0.576 5.095 0.197
F15 -1.859 4.694 1.880
F16 0.271 4.803 2.152
C17 0.030 2.238 0.176
C18 0.314 1.084 -0.234
H19 4.295 -0.552 0.135
H20 1.504 -3.172 -1.930
H21 -1.499 -3.101 -1.130
H22 -1.681 -4.813 -2.870
H23 0.140 -4.711 -3.169
H24 -1.509 -0.075 2.371
H25 -1.752 2.371 2.772
H26 0.618 3.157 -0.707
H27 0.889 0.730 -1.076

Forces:
C1 1.6 0.9 0.2
C2 -0.8 -0.1 -0.1
C3 -0.2 0.3 0.2
C4 0.3 -0.3 -0.6
C5 -0.5 0.2 0.2
C6 0.0 0.3 0.3
C7 -1.6 -2.2 3.3
O8 -0.9 -2.0 -0.3
C9 -1.4 -37.4 2.9
C10 -1.0 -2.9 2.0
C11 -21.4 4.6 30.8
C12 -95.8 23.3 140.9
C13 7.7 6.5 -12.6
F14 -0.6 -1.7 2.1
F15 2.9 -5.1 -1.5
F16 -1.4 -3.1 -0.7
C17 148.9 238.9 -220.8
C18 2.2 -176.0 -1.8
H19 -1.0 -0.4 -0.1
H20 -0.3 0.1 0.1
H21 0.3 -0.2 -0.3
H22 -0.1 -0.1 -0.1
H23 0.2 -0.1 -0.1
H24 0.4 0.7 -0.5
H25 -2.2 -3.3 3.2
H26 -35.2 -53.8 53.3
H27 -0.1 12.9 0.0

NC[C@H](CCC(=O)O)Oc1ccccc1

Energy above the relaxed shape: 154.8 kcal/mol

Positions:
N1 -2.886 -1.830 -0.645
C2 -2.251 -1.140 0.436
C3 -0.976 -0.316 0.163
C4 -0.909 0.662 -0.849
C5 -1.842 1.977 -0.421
C6 -1.230 2.724 0.654
O7 -0.201 2.487 1.092
O8 -2.260 3.573 1.141
O9 -0.025 -1.363 -0.264
C10 1.228 -1.086 -0.041
C11 1.787 0.103 0.464
C12 3.165 0.085 0.622
C13 4.204 -0.957 0.147
C14 3.394 -2.091 -0.498
C15 2.172 -2.097 -0.499
H16 -2.077 -2.324 -1.120
H17 -3.184 -1.058 -1.443
H18 -2.957 -0.241 0.733
H19 -2.146 -1.804 1.218
H20 -0.532 0.040 1.183
H21 -1.353 0.268 -1.826
H22 -0.017 1.085 -1.093
H23 -2.950 1.629 -0.084
H24 -1.880 2.711 -1.280
H25 -1.880 4.069 1.778
H26 1.278 0.722 0.919
H27 3.715 0.937 1.053
H28 5.056 -0.941 0.006
H29 4.101 -2.855 -0.827
H30 1.703 -3.042 -1.011

Forces:
N1 16.1 34.5 -94.9
C2 -43.4 123.0 -20.7
C3 52.9 -87.2 85.0
C4 -135.3 78.0 -57.7
C5 -37.6 -58.0 -57.8
C6 -142.3 7.9 -15.1
O7 108.6 12.4 61.6
O8 7.1 -62.3 -73.3
O9 -38.6 -2.1 5.5
C10 87.7 -2.9 -16.1
C11 103.0 -186.0 -82.3
C12 141.1 -25.1 -20.5
C13 -504.0 -4.4 31.3
C14 307.9 66.4 52.1
C15 -275.5 -57.4 -38.3
H16 -32.6 7.9 9.7
H17 20.9 -58.0 59.2
H18 17.2 -47.8 1.8
H19 13.6 -25.2 42.0
H20 -28.2 -8.7 -37.2
H21 11.9 9.7 28.8
H22 64.9 13.7 -5.5
H23 60.3 24.9 -24.8
H24 -10.0 -24.5 14.2
H25 40.5 63.8 81.4
H26 -110.4 149.3 90.2
H27 -20.6 -1.6 0.2
H28 338.4 23.0 -36.4
H29 -21.3 -6.6 -8.2
H30 7.7 43.5 25.5

Nc1ccc([C@H](Br)Cc2ccco2)cc1

Energy above the relaxed shape: 13.9 kcal/mol

Positions:
N1 -0.166 2.185 3.469
C2 0.257 1.208 2.544
C3 -0.534 0.060 2.391
C4 -0.192 -0.850 1.390
C5 0.905 -0.684 0.545
C6 1.234 -1.598 -0.577
Br7 3.050 -2.290 -0.464
C8 1.035 -0.999 -1.958
C9 -0.353 -0.527 -2.160
C10 -0.935 0.685 -2.305
C11 -2.316 0.425 -2.432
C12 -2.495 -0.831 -2.323
O13 -1.291 -1.515 -2.205
C14 1.668 0.503 0.695
C15 1.335 1.473 1.717
H16 0.588 2.740 3.778
H17 -0.661 1.801 4.240
H18 -1.374 -0.140 2.972
H19 -0.788 -1.755 1.250
H20 0.589 -2.491 -0.528
H21 1.323 -1.733 -2.744
H22 1.729 -0.137 -2.074
H23 -0.381 1.610 -2.246
H24 -3.113 1.226 -2.517
H25 -3.332 -1.490 -2.387
H26 2.532 0.715 0.085
H27 1.941 2.310 1.864

Forces:
N1 -1.1 -12.6 -19.1
C2 -26.8 11.6 13.5
C3 44.9 -2.3 -41.9
C4 -3.5 -15.8 -1.2
C5 20.4 45.0 4.9
C6 -24.2 -26.7 -1.6
Br7 4.9 -1.4 1.5
C8 25.5 15.8 -18.4
C9 6.6 -10.0 -4.1
C10 35.0 1.9 6.2
C11 -35.1 143.3 -4.4
C12 -7.1 -126.1 -1.8
O13 -13.8 17.0 5.5
C14 -23.2 19.8 40.7
C15 -4.6 -76.5 -43.1
H16 16.1 16.6 10.0
H17 -7.8 -4.8 12.0
H18 -27.2 -0.9 23.4
H19 1.1 6.6 3.2
H20 8.2 6.3 3.7
H21 -6.2 8.6 13.5
H22 -10.9 -10.6 0.7
H23 -7.5 0.5 -3.2
H24 25.3 -30.7 0.8
H25 -8.4 0.2 0.8
H26 1.9 -4.0 -4.0
H27 17.3 29.1 2.6